# Isomers, calculated (gas phase, 298.15 K)

## C18H22N4S (±1.4 kJ/mol)

| isomer | relative enthalpy (kJ/mol) |
| --- | --- |
| CC(C)(C)c1ccc(/N=C\c2cnnc3c2SCC3)c(CN)c1 | 23.1 |
| CC(C)(C)c1ccc(/N=C/c2cnnc3c2SCC3)c(CN)c1 | 0.0 |

## C6H10N2 (±0.8 kJ/mol)

| isomer | relative enthalpy (kJ/mol) |
| --- | --- |
| C=C/N=C\C=C\CN | 16.8 |
| C=C/N=C/C=C\CN | 9.9 |
| C=C/N=C/C=C/CN | 0.0 |
| C=C/N=C\C=C/CN | 27.4 |

## C10H15N (±0.9 kJ/mol)

| isomer | relative enthalpy (kJ/mol) |
| --- | --- |
| CC(C)(C)/C=C(/C#N)C1CC1 | 1.6 |
| CC(C)(C)/C=C(\C#N)C1CC1 | 0.0 |

## C5H9NO2 (±1.5 kJ/mol)

| isomer | relative enthalpy (kJ/mol) |
| --- | --- |
| CCC[C@H](C=O)N=O | 272.4 |
| CC[C@](O)(C#N)CO | 54.6 |
| C=CCNC(=O)OC | 38.4 |
| O=C(O)NC1CCC1 | 0.0 |

## C9H12Si (±0.8 kJ/mol)

| isomer | relative enthalpy (kJ/mol) |
| --- | --- |
| CC#C[C@@H]1C=C[C@@H]([SiH3])C=C1 | 0.0 |
| CC#C[C@@H]1C=C[C@H]([SiH3])C=C1 | 0.4 |

## C6H10O4 (±0.8 kJ/mol)

| isomer | relative enthalpy (kJ/mol) |
| --- | --- |
| O=C(O)C[C@H](O)/C=C/CO | 0.6 |
| O=C(O)C[C@H](O)/C=C\CO | 0.0 |

## C15H25NS (±1.1 kJ/mol)

| isomer | relative enthalpy (kJ/mol) |
| --- | --- |
| C1C[C@H]2C[C@@H](NC[C@H]3CC[C@H]4CC[C@H]43)S[C@@H]2C1 | 22.6 |
| C1C[C@H]2C[C@H](NC[C@H]3CC[C@@H]4CC[C@@H]43)S[C@H]2C1 | 0.0 |

## C18H30N2S (±1.3 kJ/mol)

| isomer | relative enthalpy (kJ/mol) |
| --- | --- |
| N#C[C@H]1CC[C@H]2CCC[C@H](CS[C@H]3CCCCN3)[C@H]2CC1 | 0.1 |
| N#C[C@H]1CC[C@H]2CCC[C@H](CS[C@@H]3CCCCN3)[C@H]2CC1 | 5.1 |
| N#C[C@H]1CC[C@H]2CCC[C@H](CS[C@@H]3CCCCN3)[C@@H]2CC1 | 0.0 |
| N#C[C@H]1CC[C@H]2CCC[C@H](CS[C@H]3CCCCN3)[C@@H]2CC1 | 17.0 |